# Enthalpies of isomers, computed (gas phase, 298.15 K)

## C8H15NO2S (±2 kJ/mol)

isomer                         enthalpy above the lowest of these (kJ/mol)
CN(/C=C/C1CC1)CS(C)(=O)=O      303
CC(=O)CCSC(=O)CN(C)C           145
CS[C@@H]1CCC[C@@H](NC(C)=O)O1  59
CC(C)(C)CSC(=O)CC(N)=O         0

## C12H14O2S (±1 kJ/mol)

isomer                          enthalpy above the lowest of these (kJ/mol)
CS[C@@H](O)/C=C\C(=O)Cc1ccccc1  8
CS[C@@H](O)/C=C/C(=O)Cc1ccccc1  0